Bond strengths (calculated, gas phase, 298.15 K, ±2 kJ/mol)

CC(=O)Oc1cccc(C=CCN(C)C)c1

bond: radicals formed, bond dissociation enthalpy (kJ/mol)
C-C: CC(=O)Oc1c[c]ccc1 + [CH]=CCN(C)C, 490.9
C-H: CC(=O)Oc1[c]ccc(C=CCN(C)C)c1 + [H] (hydrogen atom), 477.3
C-H: CC(=O)Oc1cc[c]c(C=CCN(C)C)c1 + [H] (hydrogen atom), 475.2
C-H: CC(=O)Oc1[c]c(C=CCN(C)C)ccc1 + [H] (hydrogen atom), 473.1
C-H: CC(=O)Oc1c[c]cc(C=CCN(C)C)c1 + [H] (hydrogen atom), 472.8
C-H: CC(=O)Oc1cccc(C=[C]CN(C)C)c1 + [H] (hydrogen atom), 452.4
C-H: CC(=O)Oc1cccc([C]=CCN(C)C)c1 + [H] (hydrogen atom), 436.9
C-O: CC([O])=O + CN(C)CC=Cc1c[c]ccc1, 418.0
C-H: [CH2]C(=O)Oc1cccc(C=CCN(C)C)c1 + [H] (hydrogen atom), 412.6
C-C: [CH]=Cc1cccc(OC(C)=O)c1 + [CH2]N(C)C, 390.7
C-H: [CH2]N(C)CC=Cc1cccc(OC(C)=O)c1 + [H] (hydrogen atom), 389.4
C-C: [CH3] (methyl radical) + CN(C)CC=Cc1cccc(O[C]=O)c1, 388.9
C-N: C[N]CC=Cc1cccc(OC(C)=O)c1 + [CH3] (methyl radical), 332.0
C-O: C[C]=O (acetyl radical) + CN(C)CC=Cc1cccc([O])c1, 319.9
C-H: CC(=O)Oc1cccc(C=C[CH]N(C)C)c1 + [H] (hydrogen atom), 311.1
C-N: [CH2]C=Cc1cccc(OC(C)=O)c1 + C[N]C, 255.2

C=C(C(=O)O)C1CO1

C-H: [CH]=C(C(=O)O)C1CO1 + [H] (hydrogen atom), 476.1
O-H: C=C(C([O])=O)C1CO1 + [H] (hydrogen atom), 461.0
C-C: C=[C]C(=O)O + [CH]1CO1, 456.9
C-O: C=C([C]=O)C1CO1 + [OH] (hydroxyl radical), 455.5
C-H: C=C(C(=O)O)C1[CH]O1 + [H] (hydrogen atom), 438.1
C-C: C=[C]C1CO1 + O=[C]O, 429.7
C-H: C=C([C]1CO1)C(=O)O + [H] (hydrogen atom), 390.8

NCc1cncc(S)c1

C-H: NCc1[c]c(S)cnc1 + [H] (hydrogen atom), 471.6
C-H: NCc1[c]ncc(S)c1 + [H] (hydrogen atom), 449.9
C-H: NCc1cn[c]c(S)c1 + [H] (hydrogen atom), 448.3
N-H: [NH]Cc1cncc(S)c1 + [H] (hydrogen atom), 419.3
C-C: [CH2]N + Sc1c[c]cnc1, 402.4
C-S: NCc1c[c]cnc1 + [SH] (sulfanyl radical), 367.1
S-H: NCc1cncc([S])c1 + [H] (hydrogen atom), 338.5
C-H: N[CH]c1cncc(S)c1 + [H] (hydrogen atom), 333.9
C-N: [NH2] (amino radical) + [CH2]c1cncc(S)c1, 308.3

CS(=O)(=O)CC(=O)NCCl

N-H: CS(=O)(=O)CC(=O)[N]CCl + [H] (hydrogen atom), 465.7
C-H: [CH2]S(=O)(=O)CC(=O)NCCl + [H] (hydrogen atom), 439.3
C-N: CS(=O)(=O)C[C]=O + [NH]CCl, 418.7
C-H: CS(=O)(=O)[CH]C(=O)NCCl + [H] (hydrogen atom), 415.0
C-N: CS(=O)(=O)CC([NH])=O + [CH2]Cl, 404.1
C-H: CS(=O)(=O)CC(=O)N[CH]Cl + [H] (hydrogen atom), 395.2
C-C: [CH2]S(C)(=O)=O + O=[C]NCCl, 383.4
C-Cl: [CH2]NC(=O)CS(C)(=O)=O + [Cl] (chlorine atom), 321.7
C-S: [CH3] (methyl radical) + O=C(C[S](=O)=O)NCCl, 310.9
C-S: C[S](=O)=O + [CH2]C(=O)NCCl, 291.5